Geometry, calculated (gas phase, Å, at the energy minimum)

22
C6H14N2
H -0.38 -2.41 1.84
H 1.36 -2.16 1.60
C -0.69 1.75 -0.99
H 0.46 3.38 -0.22
C -1.36 0.63 -0.74
H 0.21 2.08 0.92
H 1.98 1.94 -1.39
N 0.17 -0.94 0.40
H 1.15 -2.38 -0.75
H 0.05 -1.33 -1.65
C -1.12 -0.24 0.47
H -0.60 -2.63 -0.63
H -1.94 -0.96 0.57
H -2.11 0.29 -1.45
H -1.11 0.37 1.37
C 0.42 2.30 -0.12
H 0.41 -0.95 2.48
C 0.40 -1.66 1.65
C 0.19 -1.87 -0.71
H 1.69 0.75 -0.32
H -0.91 2.29 -1.91
N 1.75 1.76 -0.42
SMILES: CN(C)C/C=C\CN

36
C11H22N2O
C -2.43 1.59 1.50
C -1.38 -2.89 0.60
H -2.43 2.61 1.87
H 1.48 3.25 -1.31
C 2.19 -0.09 0.60
H 2.47 1.82 -1.59
H 3.10 0.26 0.12
C -1.64 1.47 0.20
H -1.63 -2.60 1.61
C 0.99 0.07 -0.33
H 1.40 -2.26 -2.72
H -2.41 -0.55 0.06
C 1.28 -1.93 -1.69
C -0.16 -2.14 0.12
H 0.64 -0.12 -2.30
H -2.23 -2.69 -0.05
H 2.10 -2.33 -1.09
H -1.99 0.96 2.27
H 2.03 0.48 1.51
C -1.53 0.01 -0.27
C 1.82 2.32 -0.87
H 2.40 2.55 0.03
N 1.31 -0.50 -1.65
H -1.50 -0.05 -1.35
H -2.15 2.04 -0.58
H 0.71 -2.49 0.70
H -0.26 3.13 0.21
H 2.34 -1.13 0.88
H -3.46 1.28 1.36
H 0.12 1.90 1.40
H -1.18 -3.96 0.58
C -0.25 -0.61 0.29
H -0.23 -0.43 1.38
C -0.24 2.05 0.37
O 0.05 -2.49 -1.24
N 0.66 1.48 -0.61
SMILES: C[C@@H]1C[C@H]2[C@@H](C)OCN[C@@]2(C)N(C)C1

23
C8H12O2S
C -2.84 1.56 -2.12
O -2.38 2.31 -1.00
H 0.42 -1.71 2.06
C -0.47 0.85 -1.50
O 3.14 -1.08 2.47
H 0.95 0.54 3.11
C 0.05 -1.16 -0.09
H -3.88 1.27 -2.10
C -1.90 0.96 -1.17
H 1.41 -0.02 -1.35
H 0.77 1.38 1.53
C 1.47 0.94 2.23
C 0.38 -0.07 -1.02
C 0.95 -2.37 -0.01
H -2.30 0.27 -0.44
S 2.34 -0.40 1.43
H 0.50 -3.34 0.13
C 0.91 -1.41 1.14
H 2.21 1.67 2.54
H -0.10 1.60 -2.18
H -2.46 1.90 -3.08
H 1.83 -2.35 -0.63
H -1.01 -1.35 0.07
SMILES: C[S@@](=O)[C@@H]1C[C@@H]1/C=C\[C@@H]1CO1